Conformers, computed (isolated molecules, atoms numbered as in the SMILES, hydrogens last, ±0.4 kJ/mol)

C/N=C(/CC(=O)OC)[S@](C)=O

| conformer | shape | relative energy (kJ/mol) |
| --- | --- | --- |
| 1 | N2-C3-C4-C5 121°; C3-C4-C5-O6 -27°; C4-C5-O7-C8 180°; N2-C3-S9-C10 -76° | 0.0 |
| 2 | N2-C3-C4-C5 -109°; C3-C4-C5-O6 20°; C4-C5-O7-C8 179°; N2-C3-S9-C10 -78° | 5.9 |
| 3 | N2-C3-C4-C5 -113°; C3-C4-C5-O6 -162°; C4-C5-O7-C8 -177°; N2-C3-S9-C10 -80° | 7.4 |
| 4 | N2-C3-C4-C5 54°; C3-C4-C5-O6 -129°; C4-C5-O7-C8 -180°; N2-C3-S9-C10 -86° | 9.6 |
| 5 | N2-C3-C4-C5 65°; C3-C4-C5-O6 -137°; C4-C5-O7-C8 179°; N2-C3-S9-C10 -84° | 9.8 |

C/N=C(\CC(=O)OC)[S@](C)=O

| conformer | shape | relative energy (kJ/mol) |
| --- | --- | --- |
| 1 | N2-C3-C4-C5 114°; C3-C4-C5-O6 -29°; C4-C5-O7-C8 -179°; N2-C3-S9-C10 -64° | 0.0 |
| 2 | N2-C3-C4-C5 115°; C3-C4-C5-O6 -30°; C4-C5-O7-C8 -178°; N2-C3-S9-C10 -64° | 0.9 |
| 3 | N2-C3-C4-C5 64°; C3-C4-C5-O6 -136°; C4-C5-O7-C8 178°; N2-C3-S9-C10 -75° | 2.6 |
| 4 | N2-C3-C4-C5 106°; C3-C4-C5-O6 -23°; C4-C5-O7-C8 -180°; N2-C3-S9-C10 -64° | 5.8 |
| 5 | N2-C3-C4-C5 -104°; C3-C4-C5-O6 13°; C4-C5-O7-C8 180°; N2-C3-S9-C10 -62° | 7.3 |

CC(=O)[C@H]1CCC[C@H]2NCC[C@H]([N+](=O)[O-])[C@@H]21

| conformer | shape | relative energy (kJ/mol) |
| --- | --- | --- |
| 1 | C1-C2-C4-C5 85°; C11-C12-N13-O14 137° | 0.0 |
| 2 | C1-C2-C4-C5 84°; C11-C12-N13-O14 -55° | 5.6 |
| 3 | C1-C2-C4-C5 60°; C11-C12-N13-O14 -79° | 6.3 |
| 4 | C1-C2-C4-C5 88°; C11-C12-N13-O14 27° | 9.3 |
| 5 | C1-C2-C4-C5 171°; C11-C12-N13-O14 125° | 15.5 |

CC(=O)[C@H]1CCC[C@H]2NCC[C@@H]([N+](=O)[O-])[C@@H]21

| conformer | shape | relative energy (kJ/mol) |
| --- | --- | --- |
| 1 | C1-C2-C4-C5 89°; C11-C12-N13-O14 34°; C2 on C4 equatorial; N9 on C8 equatorial; C12 on C16 equatorial; C7 on C8 equatorial; N13 on C12 equatorial; C4 on C16 equatorial | 0.0 |
| 2 | C1-C2-C4-C5 -42°; C11-C12-N13-O14 -86°; C2 on C4 equatorial; N9 on C8 equatorial; C12 on C16 equatorial; C7 on C8 equatorial; N13 on C12 equatorial; C4 on C16 equatorial | 2.9 |
| 3 | C1-C2-C4-C5 86°; C11-C12-N13-O14 -145° | 16.3 |

CC(=O)[C@H]1CCC[C@@H]2NCC[C@H]([N+](=O)[O-])[C@H]21

| conformer | shape | relative energy (kJ/mol) |
| --- | --- | --- |
| 1 | C1-C2-C4-C5 86°; C11-C12-N13-O14 -44°; C2 on C4 axial; N9 on C8 equatorial; C12 on C16 equatorial; C7 on C8 equatorial; N13 on C12 equatorial; C4 on C16 equatorial | 0.0 |
| 2 | C1-C2-C4-C5 -15°; C11-C12-N13-O14 -100°; C2 on C4 axial; N9 on C8 equatorial; C12 on C16 equatorial; C7 on C8 equatorial; N13 on C12 equatorial; C4 on C16 equatorial | 22.3 |
| 3 | C1-C2-C4-C5 89°; C11-C12-N13-O14 -45° | 26.0 |
| 4 | C1-C2-C4-C5 104°; C11-C12-N13-O14 69° | 32.6 |

C[Si](C)(C)[C@H](CCN1C[C@H]2CS[C@H]2[C@H]1C(F)F)c1ncc[nH]1

| conformer | shape | relative energy (kJ/mol) |
| --- | --- | --- |
| 1 | C1-Si2-C5-C6 88°; Si2-C5-C6-C7 -57°; C5-C6-C7-N8 -77°; C6-C7-N8-C9 -65°; C13-C14-C15-F16 -166°; hydrogen bond N22-H···N8 1.93 Å | 0.0 |
| 2 | C1-Si2-C5-C6 -164°; Si2-C5-C6-C7 -59°; C5-C6-C7-N8 -68°; C6-C7-N8-C9 -61°; C13-C14-C15-F16 -61°; hydrogen bond N22-H···N8 2.09 Å | 15.0 |
| 3 | C1-Si2-C5-C6 -72°; Si2-C5-C6-C7 167°; C5-C6-C7-N8 169°; C6-C7-N8-C9 57°; C13-C14-C15-F16 -169° | 19.5 |
| 4 | C1-Si2-C5-C6 -169°; Si2-C5-C6-C7 -48°; C5-C6-C7-N8 -60°; C6-C7-N8-C9 -55°; C13-C14-C15-F16 -169° | 19.8 |
| 5 | C1-Si2-C5-C6 166°; Si2-C5-C6-C7 71°; C5-C6-C7-N8 51°; C6-C7-N8-C9 -158°; C13-C14-C15-F16 -45° | 27.4 |